## Calculated bond lengths and angles (gas phase, atoms numbered as in the SMILES, hydrogens last)

### N[C@H](O)CCF

| bond | length (Å) |
| --- | --- |
| N1-C2 | 1.434 |
| C2-O3 | 1.424 |
| C2-C4 | 1.522 |
| C4-C5 | 1.507 |
| C5-F6 | 1.401 |

| angle | value (degrees) |
| --- | --- |
| N1-C2-O3 | 109.6 |
| N1-C2-C4 | 109.9 |
| O3-C2-C4 | 111.4 |
| C2-C4-C5 | 113.8 |
| C4-C5-F6 | 110.7 |

### N#CC[C@H]1CC[C@H](c2ccc(Cl)cc2)C1=O

| bond | length (Å) |
| --- | --- |
| N1#C2 | 1.156 |
| C2-C3 | 1.464 |
| C3-C4 | 1.527 |
| C4-C5 | 1.526 |
| C5-C6 | 1.532 |
| C6-C7 | 1.530 |
| C7-C8 | 1.505 |
| C8:C9 | 1.393 |
| C9:C10 | 1.392 |
| C10:C11 | 1.385 |
| C11-Cl12 | 1.732 |
| C11:C13 | 1.389 |
| C13:C14 | 1.388 |
| C7-C15 | 1.531 |
| C15=O16 | 1.204 |
| C15-C4 | 1.529 |
| C14:C8 | 1.398 |

| angle | value (degrees) |
| --- | --- |
| N1-C2-C3 | 177.2 |
| C2-C3-C4 | 111.1 |
| C3-C4-C5 | 117.7 |
| C3-C4-C15 | 111.7 |
| C5-C4-C15 | 104.1 |
| C4-C5-C6 | 103.3 |
| C5-C6-C7 | 103.7 |
| C6-C7-C8 | 118.4 |
| C6-C7-C15 | 103.1 |
| C8-C7-C15 | 114.9 |
| C7-C8-C9 | 121.6 |
| C7-C8-C14 | 119.8 |
| C9-C8-C14 | 118.5 |
| C8-C9-C10 | 121.1 |

### N#CC[C@H]1CC[C@@H](c2ccc(Cl)cc2)C1=O

| bond | length (Å) |
| --- | --- |
| N1#C2 | 1.156 |
| C2-C3 | 1.464 |
| C3-C4 | 1.533 |
| C4-C5 | 1.535 |
| C5-C6 | 1.537 |
| C6-C7 | 1.534 |
| C7-C8 | 1.499 |
| C8:C9 | 1.397 |
| C9:C10 | 1.388 |
| C10:C11 | 1.389 |
| C11-Cl12 | 1.732 |
| C11:C13 | 1.386 |
| C13:C14 | 1.391 |
| C7-C15 | 1.527 |
| C15=O16 | 1.204 |
| C15-C4 | 1.533 |
| C14:C8 | 1.392 |

| angle | value (degrees) |
| --- | --- |
| N1-C2-C3 | 177.1 |
| C2-C3-C4 | 111.7 |
| C3-C4-C5 | 115.5 |
| C3-C4-C15 | 109.4 |
| C5-C4-C15 | 104.8 |
| C4-C5-C6 | 105.6 |
| C5-C6-C7 | 104.6 |
| C6-C7-C8 | 116.4 |
| C6-C7-C15 | 102.7 |
| C8-C7-C15 | 114.2 |
| C7-C8-C9 | 120.3 |
| C7-C8-C14 | 120.9 |
| C9-C8-C14 | 118.8 |
| C8-C9-C10 | 120.8 |

### c1cc2c3c(ccc2nn1)CCN3

| bond | length (Å) |
| --- | --- |
| C1:C2 | 1.370 |
| C2:C3 | 1.403 |
| C3:C4 | 1.413 |
| C4:C5 | 1.375 |
| C5:C6 | 1.407 |
| C6:C7 | 1.373 |
| C7:C8 | 1.417 |
| C8:N9 | 1.366 |
| N9:N10 | 1.300 |
| C5-C11 | 1.506 |
| C11-C12 | 1.537 |
| C12-N13 | 1.476 |
| N10:C1 | 1.360 |
| C8:C3 | 1.418 |
| N13-C4 | 1.399 |

| angle | value (degrees) |
| --- | --- |
| C2-C1-N10 | 123.8 |
| C1-C2-C3 | 117.5 |
| C2-C3-C4 | 126.1 |
| C2-C3-C8 | 116.4 |
| C4-C3-C8 | 117.5 |
| C3-C4-C5 | 120.9 |
| C3-C4-N13 | 127.2 |
| C5-C4-N13 | 111.8 |
| C4-C5-C6 | 121.1 |
| C4-C5-C11 | 108.2 |
| C6-C5-C11 | 130.5 |
| C5-C6-C7 | 119.8 |
| C6-C7-C8 | 119.8 |
| C7-C8-N9 | 116.9 |

### CC(=O)C/C=C(/O)Cc1ccncc1

| bond | length (Å) |
| --- | --- |
| C1-C2 | 1.504 |
| C2=O3 | 1.210 |
| C2-C4 | 1.524 |
| C4-C5 | 1.493 |
| C5=C6 | 1.335 |
| C6-O7 | 1.370 |
| C6-C8 | 1.504 |
| C8-C9 | 1.509 |
| C9:C10 | 1.392 |
| C10:C11 | 1.390 |
| C11:N12 | 1.336 |
| N12:C13 | 1.335 |
| C13:C14 | 1.389 |
| C14:C9 | 1.392 |

| angle | value (degrees) |
| --- | --- |
| C1-C2-O3 | 122.5 |
| C1-C2-C4 | 115.9 |
| O3-C2-C4 | 121.6 |
| C2-C4-C5 | 113.1 |
| C4-C5-C6 | 123.6 |
| C5-C6-O7 | 123.2 |
| C5-C6-C8 | 125.9 |
| O7-C6-C8 | 110.9 |
| C6-C8-C9 | 114.6 |
| C8-C9-C10 | 122.1 |
| C8-C9-C14 | 120.8 |
| C10-C9-C14 | 117.1 |
| C9-C10-C11 | 119.2 |
| C10-C11-N12 | 124.0 |

### O=CN(CCCO)CC1CCC1

| bond | length (Å) |
| --- | --- |
| O1=C2 | 1.218 |
| C2-N3 | 1.351 |
| N3-C4 | 1.456 |
| C4-C5 | 1.525 |
| C5-C6 | 1.511 |
| C6-O7 | 1.427 |
| N3-C8 | 1.452 |
| C8-C9 | 1.513 |
| C9-C10 | 1.545 |
| C10-C11 | 1.545 |
| C11-C12 | 1.545 |
| C12-C9 | 1.545 |

| angle | value (degrees) |
| --- | --- |
| O1-C2-N3 | 124.8 |
| C2-N3-C4 | 118.8 |
| C2-N3-C8 | 121.4 |
| C4-N3-C8 | 119.6 |
| N3-C4-C5 | 112.5 |
| C4-C5-C6 | 113.0 |
| C5-C6-O7 | 108.2 |
| N3-C8-C9 | 112.8 |
| C8-C9-C10 | 117.9 |
| C8-C9-C12 | 118.4 |
| C10-C9-C12 | 88.4 |
| C9-C10-C11 | 88.1 |
| C10-C11-C12 | 88.4 |
| C11-C12-C9 | 88.1 |